## Proton affinities of COC(=O)C1CCN(C(=O)OC)CC1 (computed, isolated molecules, 298.15 K, from a machine-learned potential, ±0.6 kcal/mol)

ion formed	atom	proton affinity (kcal/mol)
COC(=O)C1CCN(C(=[OH+])OC)CC1	O	215.4
COC(=O)N1CCC(C(=[OH+])OC)CC1	O	199.2
COC(=O)C1CCN(C(=O)[OH+]C)CC1	O	187.0